Computed forces (±0.2 kcal/mol/Å), one bond to hydrogen stretched or pressed. Atoms in the order of the SMILES, hydrogens last

molecule	bond	relaxed length (Å)	length (Å)	force on H, away from its neighbour (kcal/mol/Å)	energy above the relaxed shape (kcal/mol)
O=[N+]([O-])Cc1cccc(Br)c1	C7–H15	1.080	1.404	-110.6	24.2
CC(=O)C[C@@H]1C=C[C@@H](OC(C)=O)C=C1	C13–H27	1.083	0.952	153.6	8.8
COOCCCO	C4–H11	1.092	0.961	146.5	8.4
CC/C=C\[C@H]1C[C@H]1C1CCC1	C7–H22	1.084	0.998	87.0	3.4
C#CCc1cc[nH]n1	C3–H11	1.089	1.002	85.8	3.4
N#C[C@H](CCc1ccccc1)C(F)(F)F	C7–H21	1.083	1.299	-95.4	12.6
C#CCC/N=C/CC(C)=O	C3–H12	1.090	1.198	-60.0	3.6